Reaction enthalpies from bond strengths, computed (isolated molecules, 298.15 K, bond dissociation enthalpies in kcal/mol, from a machine-learned potential, ±0.5 kcal/mol)

C=CC=CC=CCO + S -> C=CC=CS + C=CCO: ΔH 10.5 kcal/mol
  broken: C-C in C=CC=CC=CCO 118.4, S-H in S 90.9
  formed: C-S in C=CC=CS 87.6, C-H in C=CCO 111.2

C=CC=CC=CO + OO -> OC=CO + C=CC=CO: ΔH -49.3 kcal/mol
  broken: C-C in C=CC=CC=CO 119.1, O-O in OO 50.1
  formed: C-O in OC=CO 108.5, C-O in C=CC=CO 110.0

C=CC=CC=COC + [H][H] -> C=CC=COC + C=C: ΔH -0.7 kcal/mol
  broken: C-C in C=CC=CC=COC 117.5, H-H in [H][H] 104.1
  formed: C-H in C=CC=COC 111.8, C-H in C=C 110.5

C=CC=CC=CS + OO -> OC=CS + C=CC=CO: ΔH -53.4 kcal/mol
  broken: C-C in C=CC=CC=CS 118.5, O-O in OO 50.1
  formed: C-O in OC=CS 112.0, C-O in C=CC=CO 110.0

C=CC=CC=O + [H][H] -> C=O + C=CC=C: ΔH 3.0 kcal/mol
  broken: C-C in C=CC=CC=O 98.8, H-H in [H][H] 104.1
  formed: C-H in C=O 88.1, C-H in C=CC=C 111.8

C=CC=CCF + [H][H] -> F + C=CC=CC: ΔH -22.5 kcal/mol
  broken: F-C in C=CC=CCF 91.8, H-H in [H][H] 104.1
  formed: F-H in F 136.3, C-H in C=CC=CC 82.1